Calculated acidities (gas phase, 298.15 K, ±0.02 eV)

**COC1CCNC1C#N**

ion formed: atom; deprotonation enthalpy (eV)
- COC1CCN[C-]1C#N: C; 15.873
- COC1CC[N-]C1C#N: N; 16.157

**COC1CCNC1CO**

- COC1CCNC1C[O-]: O; 16.111
- COC1CC[N-]C1CO: N; 16.356

**COC1CCNN1**

- COC1CCN[N-]1: N; 16.477
- COC1CC[N-]N1: N; 17.007